Tautomeric equilibria, computed (gas phase, 298.15 K, machine-learned potential, ±0.5 kcal/mol)

| tautomer A | tautomer B | ΔH (A to B) (kcal/mol) | ΔG (A to B) (kcal/mol) |
| --- | --- | --- | --- |
| C=C(O)CC(C)=COC(F)(F)F | CC(=O)CC(C)=COC(F)(F)F | -11.8 | -12.4 |
| CC(O)=CC(C)=COC(F)(F)F | CC(=O)CC(C)=COC(F)(F)F | -7.4 | -8.0 |